# Vibrations (calculated, gas phase, harmonic)

## NN[C@H]1C[C@@H](F)c2nc(CC(O)O)oc21, C8H12FN3O3

Frequencies (harmonic, cm-1): 23, 62, 85, 92, 121, 140, 163, 219, 260, 294, 304, 317, 358, 378, 390, 470, 497, 523, 560, 567, 659, 675, 691, 719, 737, 778, 821, 837, 900, 915, 928, 944, 963, 980, 1005, 1042, 1085, 1091, 1108, 1132, 1174, 1192, 1222, 1228, 1239, 1265, 1289, 1320, 1325, 1345, 1355, 1366, 1392, 1415, 1422, 1445, 1474, 1475, 1504, 1521, 1597, 1692, 1701, 3060, 3068, 3076, 3077, 3111, 3126, 3139, 3453, 3540, 3569, 3652, 3836
Zero-point energy: 571 kJ/mol
Entropy at 298.15 K (vibrations below 60 cm^-1 counted as 60): 488.1 J/(mol K)
Rotational constants (GHz): 1.223, 0.348, 0.314

## NN[C@H]1C[C@](N)(C(N)=O)CC[C@](C(=O)C=O)(C(F)(F)F)N1, C10H16F3N5O3

Frequencies (harmonic, cm-1): 16, 44, 52, 60, 68, 77, 81, 118, 131, 154, 180, 204, 220, 230, 242, 263, 282, 291, 304, 314, 337, 351, 373, 383, 407, 426, 437, 459, 469, 497, 499, 541, 554, 566, 583, 608, 677, 684, 704, 725, 746, 778, 794, 830, 854, 895, 898, 932, 952, 978, 996, 1014, 1045, 1058, 1093, 1102, 1118, 1145, 1161, 1174, 1197, 1202, 1215, 1222, 1240, 1255, 1282, 1294, 1310, 1325, 1338, 1359, 1386, 1388, 1390, 1394, 1416, 1429, 1475, 1482, 1489, 1512, 1534, 1587, 1658, 1673, 1745, 1750, 1773, 2978, 3011, 3015, 3044, 3060, 3099, 3101, 3152, 3458, 3481, 3484, 3529, 3574, 3586, 3590, 3733
Zero-point energy: 762 kJ/mol
Entropy at 298.15 K (vibrations below 60 cm^-1 counted as 60): 626.0 J/(mol K)
Rotational constants (GHz): 0.447, 0.245, 0.211

## NN[C@H]1C[C@](N)(C(N)=O)CC[C@@](C(=O)C=O)(C(F)(F)F)N1, C10H16F3N5O3

Frequencies (harmonic, cm-1): 32, 46, 54, 67, 83, 94, 108, 126, 141, 158, 172, 198, 209, 238, 243, 246, 283, 294, 299, 317, 329, 351, 378, 384, 394, 414, 453, 477, 496, 511, 533, 546, 560, 572, 589, 620, 638, 685, 700, 711, 731, 779, 791, 811, 844, 901, 906, 938, 952, 966, 985, 1005, 1038, 1077, 1091, 1105, 1122, 1144, 1166, 1174, 1188, 1202, 1204, 1222, 1246, 1259, 1284, 1290, 1313, 1337, 1341, 1359, 1374, 1379, 1394, 1402, 1413, 1436, 1473, 1487, 1498, 1515, 1522, 1588, 1660, 1708, 1741, 1750, 1779, 2973, 3023, 3026, 3054, 3088, 3097, 3099, 3141, 3464, 3489, 3509, 3537, 3566, 3576, 3578, 3722
Zero-point energy: 763 kJ/mol
Entropy at 298.15 K (vibrations below 60 cm^-1 counted as 60): 618.6 J/(mol K)
Rotational constants (GHz): 0.418, 0.250, 0.229